**Computed bond dissociation enthalpies of C#CC=CC(=C)CC(=O)O (gas phase, 298.15 K, machine-learned potential, ±0.5 kcal/mol)**

bond	radicals formed	bond dissociation enthalpy (kcal/mol)
C-C	[C]#C + [CH]=CC(=C)CC(=O)O	138.8
C-C	[CH]=CC#C + C=[C]CC(=O)O	116.9
C-C	C#CC=C[C]=C + [CH2]C(=O)O	82.6
C-C	C#CC=CC([CH2])=C + O=[C]O	80.3
C-O	C#CC=CC(=C)C[C]=O + [OH]	109.1
C-H	[C]#CC=CC(=C)CC(=O)O + [H]	128.7
C-H	C#C[C]=CC(=C)CC(=O)O + [H]	101.1
C-H	C#CC=[C]C(=C)CC(=O)O + [H]	105.5
C-H	[CH]=C(C=CC#C)CC(=O)O + [H]	113.1
C-H	C#CC=CC(=C)[CH]C(=O)O + [H]	85.9
O-H	C#CC=CC(=C)CC([O])=O + [H]	109.5